Reaction enthalpies from bond strengths (calculated, gas phase, 298.15 K, bond dissociation enthalpies in kcal/mol, ±0.4 kcal/mol):

CC1=NNCC1 + ammonia (N) -> methylamine (CN) + C1=NNCC1: ΔH 16.5 kcal/mol
  broken: C-C in CC1=NNCC1 105.4, N-H in ammonia (N) 107.2
  formed: C-N in methylamine (CN) 84.2, C-H in C1=NNCC1 111.9

CC(C)C(Br)CO + hydrogen ([H][H]) -> CC(C)CCO + hydrogen bromide (Br): ΔH -9.4 kcal/mol
  broken: C-Br in CC(C)C(Br)CO 73.0, H-H in hydrogen ([H][H]) 104.1
  formed: C-H in CC(C)CCO 99.3, Br-H in hydrogen bromide (Br) 87.2